A relaxed molecule: calculated positions (Å); atoms in no particular order

atom x y z
C1 1.119 -0.333 -1.404
H2 -2.374 -0.012 2.258
C3 -2.412 2.006 1.624
H4 -3.759 3.163 2.198
H5 1.493 0.512 -0.819
C6 -0.620 0.332 1.057
H7 1.508 -1.725 0.191
H8 2.379 -0.452 -2.825
C9 1.761 -1.610 -0.864
O10 -3.328 2.369 2.542
H11 3.625 -2.444 -1.089
N12 3.198 -1.531 -1.131
O13 -2.239 2.602 0.597
H14 1.358 -2.457 -1.419
H15 -0.854 -0.695 -2.237
H16 -2.210 -0.196 -0.346
H17 3.652 -0.956 -0.433
O18 0.560 0.335 1.352
O19 1.453 -0.183 -2.772
H20 -1.152 1.008 3.012
C21 -1.134 -0.125 -0.247
C22 -0.369 -0.395 -1.314
C23 -1.653 0.785 2.072

Bonds of each atom but hydrogen, with their lengths:
C1: H5 1.094, C9 1.528, O19 1.416, C22 1.492
C3: O10 1.347, O13 1.200, C23 1.506
C6: O18 1.216, C21 1.474, C23 1.517
C9: C1 1.528, H7 1.091, N12 1.464, H14 1.090
O10: C3 1.347, H4 0.967
N12: C9 1.464, H11 1.009, H17 1.012
O13: C3 1.200
O18: C6 1.216
O19: C1 1.416, H8 0.966
C21: C6 1.474, H16 1.083, C22 1.340
C22: C1 1.492, H15 1.085, C21 1.340
C23: H2 1.091, C3 1.506, C6 1.517, H20 1.088

Double bonds: C3=O13, C6=O18, C21=C22

C1 [C@@H]: H5, O19, C22 clockwise seen from C9
C22=C21 Z: C1 and C6 on the same side

SMILES: NC[C@@H](O)/C=C\C(=O)CC(=O)O

Atoms in the order of the SMILES: N12, C9, C1, O19, C22, C21, C6, O18, C23, C3, O13, O10